## Bond strengths of CC(C)c1cccc(NC(=O)CBr)c1, computed (isolated molecules, 298.15 K, ±0.6 kcal/mol)

| bond | radicals formed | bond dissociation enthalpy (kcal/mol) |
| --- | --- | --- |
| C-H | CC(C)c1cc[c]c(NC(=O)CBr)c1 + hydrogen atom, [H] | 113.6 |
| C-H | CC(C)c1[c]ccc(NC(=O)CBr)c1 + hydrogen atom, [H] | 113.0 |
| C-H | CC(C)c1c[c]cc(NC(=O)CBr)c1 + hydrogen atom, [H] | 112.8 |
| C-N | CC(C)c1c[c]ccc1 + [NH]C(=O)CBr | 112.7 |
| C-H | CC(C)c1[c]c(NC(=O)CBr)ccc1 + hydrogen atom, [H] | 112.5 |
| C-H | [CH2]C(C)c1cccc(NC(=O)CBr)c1 + hydrogen atom, [H] | 101.8 |
| C-C | isopropyl radical, C[CH]C + O=C(CBr)Nc1c[c]ccc1 | 101.3 |
| N-H | CC(C)c1cccc([N]C(=O)CBr)c1 + hydrogen atom, [H] | 97.5 |
| C-H | CC(C)c1cccc(NC(=O)[CH]Br)c1 + hydrogen atom, [H] | 93.9 |
| C-H | C[C](C)c1cccc(NC(=O)CBr)c1 + hydrogen atom, [H] | 87.0 |
| C-C | CC(C)c1cccc(N[C]=O)c1 + [CH2]Br | 86.2 |
| C-N | CC(C)c1cccc([NH])c1 + O=[C]CBr | 84.6 |
| C-C | methyl radical, [CH3] + C[CH]c1cccc(NC(=O)CBr)c1 | 76.7 |
| C-Br | [CH2]C(=O)Nc1cccc(C(C)C)c1 + bromine atom, [Br] | 66.2 |